## Cup cut from zinc sulfide, Zn20S20, heated, 1.5 ps at each temperature, computed

| temperature (K) | bonds left from before heating | pieces | outcome |
| --- | --- | --- | --- |
| 300 | 100% | 1 | bends but holds |
| 700 | 97% | 1 | bends but holds |
| 1100 | 95% | 1 | bends but holds |
| 1600 | 92% | 1 | bends but holds |
| 2200 | 82% | 1 | rearranges |

## Dumbbell cut from germanium, Ge32H46, heated, 1.5 ps at each temperature

| temperature (K) | bonds left from before heating | pieces | outcome |
| --- | --- | --- | --- |
| 300 | 100% | 1 | holds its shape |
| 700 | 100% | 1 | holds its shape |
| 1100 | 100% | 1 | holds its shape |
| 1600 | 100% | 1 | holds its shape |
| 2200 | 95% | 2 | loses a piece |

Pieces at the end of 2200 K: Ge24H30 and Ge8H16

## Spider cut from calcium oxide, Ca28O28

Root-mean-square spreads of the atoms along three axes (Å): as cut 4.2 × 4.0 × 2.2, relaxed 3.0 × 2.7 × 2.1

Energy released: 84.9 eV, ±2%